## Enthalpies of homolysis (computed, isolated molecules, 298.15 K, ±2 kJ/mol)

### CSCOc1cccc(Br)c1

| bond | radicals formed | enthalpy of homolysis (kJ/mol) |
| --- | --- | --- |
| C-S | [CH3] + [S]COc1cccc(Br)c1 | 311 |
| C-S | C[S] + [CH2]Oc1cccc(Br)c1 | 299 |
| C-O | [CH2]SC + [O]c1cccc(Br)c1 | 252 |
| C-O | CSC[O] + Brc1c[c]ccc1 | 417 |
| C-Br | CSCOc1c[c]ccc1 + [Br] | 343 |
| C-H | [CH2]SCOc1cccc(Br)c1 + [H] | 398 |
| C-H | CS[CH]Oc1cccc(Br)c1 + [H] | 391 |
| C-H | CSCOc1[c]ccc(Br)c1 + [H] | 471 |
| C-H | CSCOc1c[c]cc(Br)c1 + [H] | 472 |
| C-H | CSCOc1cc[c]c(Br)c1 + [H] | 481 |
| C-H | CSCOc1[c]c(Br)ccc1 + [H] | 472 |

### CSCOc1cccc(C#N)c1

| bond | radicals formed | enthalpy of homolysis (kJ/mol) |
| --- | --- | --- |
| C-S | [CH3] + N#Cc1cccc(OC[S])c1 | 312 |
| C-S | C[S] + [CH2]Oc1cccc(C#N)c1 | 300 |
| C-O | [CH2]SC + N#Cc1cccc([O])c1 | 259 |
| C-O | CSC[O] + N#Cc1c[c]ccc1 | 420 |
| C-C | CSCOc1c[c]ccc1 + [C]#N | 559 |
| C-H | [CH2]SCOc1cccc(C#N)c1 + [H] | 398 |
| C-H | CS[CH]Oc1cccc(C#N)c1 + [H] | 392 |
| C-H | CSCOc1[c]ccc(C#N)c1 + [H] | 470 |
| C-H | CSCOc1c[c]cc(C#N)c1 + [H] | 474 |
| C-H | CSCOc1cc[c]c(C#N)c1 + [H] | 483 |
| C-H | CSCOc1[c]c(C#N)ccc1 + [H] | 474 |

### CSCOc1cccc(C(=O)O)c1

| bond | radicals formed | enthalpy of homolysis (kJ/mol) |
| --- | --- | --- |
| C-S | [CH3] + O=C(O)c1cccc(OC[S])c1 | 311 |
| C-S | C[S] + [CH2]Oc1cccc(C(=O)O)c1 | 299 |
| C-O | [CH2]SC + [O]c1cccc(C(=O)O)c1 | 255 |
| C-O | CSC[O] + O=C(O)c1c[c]ccc1 | 419 |
| C-C | CSCOc1c[c]ccc1 + O=[C]O | 447 |
| C-O | CSCOc1cccc([C]=O)c1 + [OH] | 458 |
| C-H | [CH2]SCOc1cccc(C(=O)O)c1 + [H] | 398 |
| C-H | CS[CH]Oc1cccc(C(=O)O)c1 + [H] | 391 |
| C-H | CSCOc1[c]ccc(C(=O)O)c1 + [H] | 470 |
| C-H | CSCOc1c[c]cc(C(=O)O)c1 + [H] | 473 |
| C-H | CSCOc1cc[c]c(C(=O)O)c1 + [H] | 480 |
| O-H | CSCOc1cccc(C([O])=O)c1 + [H] | 458 |
| C-H | CSCOc1[c]c(C(=O)O)ccc1 + [H] | 473 |

### CSCOc1cccc(C(C)(C)C)c1

| bond | radicals formed | enthalpy of homolysis (kJ/mol) |
| --- | --- | --- |
| C-S | [CH3] + CC(C)(C)c1cccc(OC[S])c1 | 310 |
| C-S | C[S] + [CH2]Oc1cccc(C(C)(C)C)c1 | 298 |
| C-O | [CH2]SC + CC(C)(C)c1cccc([O])c1 | 246 |
| C-O | CSC[O] + CC(C)(C)c1c[c]ccc1 | 417 |
| C-C | CSCOc1c[c]ccc1 + C[C](C)C | 412 |
| C-C | CSCOc1cccc([C](C)C)c1 + [CH3] | 318 |
| C-H | [CH2]SCOc1cccc(C(C)(C)C)c1 + [H] | 398 |
| C-H | CS[CH]Oc1cccc(C(C)(C)C)c1 + [H] | 390 |
| C-H | CSCOc1[c]ccc(C(C)(C)C)c1 + [H] | 471 |
| C-H | CSCOc1c[c]cc(C(C)(C)C)c1 + [H] | 470 |
| C-H | CSCOc1cc[c]c(C(C)(C)C)c1 + [H] | 470 |
| C-H | [CH2]C(C)(C)c1cccc(OCSC)c1 + [H] | 428 |
| C-H | CSCOc1[c]c(C(C)(C)C)ccc1 + [H] | 462 |